Computed conformers of NC(=O)CNc1cccc(Cc2ccccc2)c1 (isolated molecules, atoms numbered as in the SMILES, hydrogens last, machine-learned potential, ±0.004 eV)

conformer  shape                                                                                           ΔE (eV)
1          H19-N1-C2-O3 168°; N1-C2-C4-N5 24°; C2-C4-N5-C6 77°; C4-N5-C6-C7 164°; C9-C10-C11-C12 121°      0.000
2          H19-N1-C2-O3 13°; N1-C2-C4-N5 23°; C2-C4-N5-C6 77°; C4-N5-C6-C7 162°; C9-C10-C11-C12 126°       0.001
3          H19-N1-C2-O3 -171°; N1-C2-C4-N5 -22°; C2-C4-N5-C6 -83°; C4-N5-C6-C7 -162°; C9-C10-C11-C12 114°  0.032
4          H19-N1-C2-O3 171°; N1-C2-C4-N5 22°; C2-C4-N5-C6 84°; C4-N5-C6-C7 -21°; C9-C10-C11-C12 122°      0.045
5          H19-N1-C2-O3 6°; N1-C2-C4-N5 21°; C2-C4-N5-C6 85°; C4-N5-C6-C7 -23°; C9-C10-C11-C12 -125°       0.045